**Bonds broken and formed, calculated (isolated molecules, 298.15 K, bond dissociation enthalpies in kcal/mol, machine-learned potential, ±0.6 kcal/mol)**

Cc1ccc(CC(=O)OP(=O)(O)O)cc1 + CCl (chloromethane) -> CCC(=O)OP(=O)(O)O + Cc1ccc(Cl)cc1: ΔH -1.4 kcal/mol
  broken: C-C in Cc1ccc(CC(=O)OP(=O)(O)O)cc1 99.0, C-Cl in CCl (chloromethane) 83.6
  formed: C-C in CCC(=O)OP(=O)(O)O 86.8, C-Cl in Cc1ccc(Cl)cc1 97.2

O=C(CC(F)(F)F)OP(=O)(O)O + [H][H] (hydrogen) -> CC(=O)OP(=O)(O)O (acetyl phosphate) + FC(F)F (fluoroform): ΔH -9.3 kcal/mol
  broken: C-C in O=C(CC(F)(F)F)OP(=O)(O)O 91.7, H-H in [H][H] (hydrogen) 104.1
  formed: C-H in CC(=O)OP(=O)(O)O (acetyl phosphate) 98.5, C-H in FC(F)F (fluoroform) 106.6

O=C(CC(F)F)OP(=O)(O)O + ClCl (chlorine) -> O=C(OP(=O)(O)O)C(Cl)C(F)F + Cl (hydrogen chloride): ΔH -21.5 kcal/mol
  broken: C-H in O=C(CC(F)F)OP(=O)(O)O 98.6, Cl-Cl in ClCl (chlorine) 57.8
  formed: C-Cl in O=C(OP(=O)(O)O)C(Cl)C(F)F 74.9, H-Cl in Cl (hydrogen chloride) 103.0